# Geometry (computed, gas phase, Å, at the energy minimum)

21
C8H10O3
O -3.8036 -1.1673 1.5177
H 2.3191 -0.3813 -1.3901
H 1.6331 1.2051 -1.6926
C -2.5061 -0.1186 -0.1835
H -2.4800 -0.4319 -1.2293
H 1.8654 -0.1337 1.0390
O -2.2463 -2.4019 0.4999
C 4.5231 1.7416 -0.4232
C -2.8264 -1.3451 0.6224
C 2.1709 0.6066 -0.9557
C 0.0023 -0.1533 0.0270
H -3.8968 -2.0013 1.9974
H -0.6804 -1.9051 -0.3494
H -3.2940 0.6176 -0.0601
H 5.4584 2.1929 -0.2048
C -1.1725 0.4634 0.2195
H -1.1625 1.4462 0.6642
C 1.3236 0.4797 0.3176
H 1.1695 1.4628 0.7581
C 3.4658 1.2237 -0.6820
O 0.1374 -1.3999 -0.4920
SMILES: C#CCC/C(O)=C/CC(=O)O

21
C8H10O3
H 1.3831 2.1347 0.8287
O 1.9522 1.1635 -1.9585
O 3.2653 0.5996 -0.2353
C -0.3085 1.4121 -0.2897
H 3.8839 0.5136 -0.9715
H -0.6857 -0.2144 1.8623
H -1.7359 -2.4535 1.3375
H -0.3944 2.1209 -1.1055
C 1.0560 1.2400 0.2897
H 1.1126 0.4136 0.9936
H -2.2605 -1.8117 -0.2110
C -1.4889 -1.7357 0.5552
C 0.8978 -2.3329 -0.4738
O -2.6078 0.8798 -0.5405
H 1.8491 -2.5635 -0.8848
C -0.1906 -2.0821 -0.0202
C -1.4943 -0.3157 1.1429
H -2.5001 1.4664 -1.2934
C -1.3928 0.7260 0.0773
C 2.0937 1.0000 -0.7763
H -2.4343 -0.1607 1.6731
SMILES: C#CCC/C(O)=C\CC(=O)O

42
C14H20N6O2
H 0.0805 -3.2582 2.0033
N -1.6069 -2.1555 1.4173
C 0.8918 -0.1890 -0.5223
O -3.8463 2.1088 0.7376
N -2.2262 1.1937 -1.9941
H 1.4423 1.5768 -2.6759
H 4.0565 1.2425 -0.4320
N -2.2377 3.1674 1.7227
C -2.8464 2.3019 -0.0883
C 2.9685 1.2585 -0.3503
H -3.2528 -1.0602 2.1999
H -0.3078 -1.9060 3.0811
N -3.0157 1.9996 -1.4635
C 0.0488 0.6151 -1.3252
H 4.1807 -0.9919 0.2595
H 2.4475 -0.0416 -2.8309
H 2.7111 1.5616 0.6655
H -0.1413 3.0413 -0.8896
H -3.6338 -2.1803 0.8792
C -1.9117 -0.4371 -0.2604
H 2.8607 -0.8053 1.4087
O 0.5468 2.9944 -1.5640
H 2.5147 -1.6703 -2.1716
H 3.9377 -0.6254 -2.0975
C -1.0824 -1.2346 0.5320
H -2.9875 -0.5143 -0.2227
C 0.4654 1.7425 -2.2371
H 2.5829 2.0198 -1.0191
H -1.3097 -3.3683 3.0680
C 2.8495 -0.6434 -2.0208
C -1.3247 0.4471 -1.1559
C 2.4237 -0.1484 -0.6301
N -3.3671 2.7077 1.9662
C -3.0095 -2.0346 1.7594
C 0.3068 -1.0787 0.3769
H 2.8363 -2.1246 0.2220
C 3.1011 -1.0790 0.3811
C -0.7354 -2.6891 2.4452
H -3.2632 -2.8122 2.4734
H 0.9503 -1.6871 0.9851
H -0.2546 1.8069 -3.0576
N -1.8428 2.9498 0.4247
SMILES: CN(C)c1cc(/N=N\c2nnno2)c(CO)c(C(C)(C)C)c1

29
C9H12FN3O4
H -2.3198 0.4728 1.3980
C 0.7209 0.9879 -0.8432
C -1.8828 -1.5651 1.9702
H -1.1484 0.3423 2.6940
H 0.8185 4.3065 -1.7138
H -2.8239 -1.9897 1.6153
H 1.0607 -2.4181 0.2550
C -0.4882 -1.2533 -1.3430
H 0.3264 -2.4382 2.9829
N 1.0892 4.0699 -0.7696
C 0.3781 -2.2753 1.0777
C 2.0664 3.0149 -0.7533
H 0.2618 3.7772 -0.2677
H -2.8634 0.0489 3.0279
C 0.3748 -0.2340 -1.6030
C -2.0675 -0.0843 2.2968
F -0.9616 -3.2183 -2.6903
H 2.2976 2.7856 0.2839
C -0.8555 -1.7985 0.9182
N 0.5346 -1.6458 -3.3430
H 2.9746 3.3496 -1.2474
H 2.0488 1.5067 -2.2967
N 1.6699 1.7659 -1.4023
O 0.1628 1.2407 0.2124
O 0.9427 -2.6287 2.2723
O 0.9941 -0.4582 -2.7847
C -0.3260 -2.0936 -2.4785
O -1.3617 -1.4436 -0.3396
H -1.6229 -2.1244 2.8715
SMILES: CC/C(=C\O)Oc1c(F)noc1C(=O)NCN

41
C13H25N3
H -0.2897 1.8601 -0.1892
H -0.5728 -0.5277 -3.0065
H -0.7534 3.6054 -3.7513
C -0.6631 -1.8670 0.3854
H 1.8581 2.5665 -0.7234
N 0.1473 0.0834 -1.0864
N 0.8566 3.3540 -2.4095
H 1.3136 -2.3113 -0.2393
H 0.1599 2.1050 -4.0015
H -0.0989 0.3596 3.1972
H 2.0974 -0.7008 3.5738
H 1.1690 -0.2127 -2.8967
C 1.2971 2.2260 -1.5914
H 1.3950 -2.2925 3.3790
C -0.0316 -0.6868 3.5005
C 0.7914 -2.1758 0.7104
C 1.5781 -1.1714 1.5530
H 1.9282 1.5219 -2.1465
C -0.9434 -0.5393 -0.3654
H 0.4871 -1.6615 -2.1673
N -1.3116 0.0837 0.9118
C -1.0566 2.0655 -2.2132
C -0.2135 2.8087 -3.2430
H -1.7300 2.7662 -1.7220
C -1.2577 -1.4241 2.9765
C 0.3107 -0.6033 -2.3556
C 1.3098 -1.2500 3.0525
H -2.5867 -1.5903 1.3193
H -1.8219 -0.6633 -1.0280
H -1.6595 1.2721 -2.6527
H -2.1224 0.6891 0.8726
H 0.8244 -3.1493 1.2112
H 2.6393 -1.3743 1.3899
H -2.1321 -1.0709 3.5304
C -0.0148 1.5328 -1.1887
C -1.5560 -1.2604 1.4958
H -1.1763 -2.4950 3.1908
H 1.3922 -0.1612 1.1897
H -0.0698 -0.7060 4.5920
H -1.1068 -2.7397 -0.0935
H 1.6132 3.7346 -2.9608
SMILES: CN([C@@H]1CCNC1)[C@@H]1N[C@@H]2CCCCC[C@H]12

41
C13H25N3
H 0.0915 1.7185 -3.4694
H -2.3325 0.8295 2.1133
H -2.5608 0.7791 0.3603
H -0.5044 -3.2410 0.3441
N -0.9230 -0.3590 1.1360
C 1.7700 2.7316 -2.5492
H -3.1795 -3.5387 3.4575
H -1.8017 -4.6565 1.4840
H 1.9040 3.1950 -3.5282
H 2.8681 2.6570 0.1104
C 0.8296 1.5329 -2.6857
H 4.2452 1.6666 -0.3167
C -1.6944 -1.5964 1.1843
C 2.3767 0.6061 -0.2907
C -0.8221 -2.8508 1.3107
H -3.7134 -3.4340 1.7780
H 2.7288 0.1409 0.6338
N -0.5114 -0.1361 -1.3561
C 0.0864 1.2190 -1.4048
C 0.8964 0.8910 -0.1239
H -2.3371 -1.6922 0.2906
H 0.5720 -1.2886 0.0884
H -1.5173 -0.1779 -1.4551
H 3.7987 3.2466 -2.0827
N -1.6296 -3.8377 2.0442
C 3.2007 1.8637 -0.5669
H 0.7674 1.6119 0.6832
H 1.3911 0.6492 -2.9952
C 0.0079 -0.3590 0.0244
H -3.4922 -1.1163 2.3661
H -0.6389 2.0175 -1.2097
C 3.1512 2.3701 -2.0063
H 0.0725 -2.5925 1.8831
H -1.2329 1.7138 1.0698
H 1.3073 3.4931 -1.9121
H 3.5858 1.6079 -2.6606
H -2.0095 -1.4115 3.2945
C -1.8074 0.7965 1.1623
C -2.5859 -1.7158 2.4186
H 2.5319 -0.1280 -1.0864
C -2.8892 -3.2052 2.4620
SMILES: CN([C@@H]1CCNC1)[C@H]1N[C@@H]2CCCCC[C@@H]21